Reaction enthalpies from bond strengths, computed (gas phase, 298.15 K, bond dissociation enthalpies in kJ/mol, from a machine-learned potential, ±2 kJ/mol)

O=C(Br)CF + methane, C -> fluoromethane, CF + CC(=O)Br; broken F-C in O=C(Br)CF 433.1, C-H in methane, C 438.0; formed F-C in fluoromethane, CF 461.5, C-H in CC(=O)Br 409.6; ΔH 871.1 - 871.1 = 0.0 kJ/mol

O=C(Br)CO + methane, C -> COCC(=O)Br + hydrogen, [H][H]; broken O-H in O=C(Br)CO 453.4, C-H in methane, C 438.0; formed O-C in COCC(=O)Br 359.7, H-H in hydrogen, [H][H] 435.4; ΔH 891.4 - 795.1 = 96.3 kJ/mol

O=C(Br)COc1ccccc1 + hydrogen fluoride, F -> fluorobenzene, Fc1ccccc1 + O=C(Br)CO; broken C-O in O=C(Br)COc1ccccc1 429.1, F-H in hydrogen fluoride, F 570.3; formed C-F in fluorobenzene, Fc1ccccc1 529.5, O-H in O=C(Br)CO 453.4; ΔH 999.4 - 982.9 = 16.5 kJ/mol

O=C(Br)Cc1ccc(C(F)(F)F)cc1 + chlorine, ClCl -> O=C(Br)Cc1ccc(C(F)(F)F)cc1Cl + hydrogen chloride, Cl; broken C-H in O=C(Br)Cc1ccc(C(F)(F)F)cc1 475.6, Cl-Cl in chlorine, ClCl 242.0; formed C-Cl in O=C(Br)Cc1ccc(C(F)(F)F)cc1Cl 407.5, H-Cl in hydrogen chloride, Cl 431.1; ΔH 717.6 - 838.6 = -121.0 kJ/mol

O=C(Br)Cc1cccs1 + methane, C -> 2-(2-oxopropyl)thiophene, CC(=O)Cc1cccs1 + hydrogen bromide, Br; broken C-Br in O=C(Br)Cc1cccs1 289.2, C-H in methane, C 438.0; formed C-C in 2-(2-oxopropyl)thiophene, CC(=O)Cc1cccs1 356.3, Br-H in hydrogen bromide, Br 364.7; ΔH 727.2 - 721.0 = 6.2 kJ/mol